Conformers, computed (isolated molecules, atoms numbered as in the SMILES, hydrogens last, machine-learned potential, ±0.4 kJ/mol)

CC(=O)NC[SiH2]c1ccc(C(F)(F)F)cc1:

conformer: shape | energy above the lowest (kJ/mol)
- 1: C1-C2-N4-C5 -176°; C2-N4-C5-Si6 112°; N4-C5-Si6-C7 -53°; C5-Si6-C7-C8 149°; C9-C10-C11-F12 26° | 0.0
- 2: C1-C2-N4-C5 178°; C2-N4-C5-Si6 -115°; N4-C5-Si6-C7 60°; C5-Si6-C7-C8 21°; C9-C10-C11-F12 -174° | 0.1
- 3: C1-C2-N4-C5 177°; C2-N4-C5-Si6 143°; N4-C5-Si6-C7 50°; C5-Si6-C7-C8 75°; C9-C10-C11-F12 6° | 5.0
- 4: C1-C2-N4-C5 176°; C2-N4-C5-Si6 -89°; N4-C5-Si6-C7 -53°; C5-Si6-C7-C8 86°; C9-C10-C11-F12 90° | 5.0
- 5: C1-C2-N4-C5 -175°; C2-N4-C5-Si6 85°; N4-C5-Si6-C7 53°; C5-Si6-C7-C8 84°; C9-C10-C11-F12 -74° | 5.1

CC(=O)NC[SiH2]c1ccc([N+](=O)[O-])cc1:

- 1: C1-C2-N4-C5 177°; C2-N4-C5-Si6 9°; N4-C5-Si6-C7 68°; C5-Si6-C7-C8 -105°; C9-C10-N11-O12 -179° | 0.0
- 2: C1-C2-N4-C5 -179°; C2-N4-C5-Si6 112°; N4-C5-Si6-C7 -57°; C5-Si6-C7-C8 155°; C9-C10-N11-O12 -180° | 9.2
- 3: C1-C2-N4-C5 178°; C2-N4-C5-Si6 -112°; N4-C5-Si6-C7 56°; C5-Si6-C7-C8 -154°; C9-C10-N11-O12 178° | 9.2

CC(=O)N[SiH2]C[Si](C)(C)C:

- 1: C1-C2-N4-Si5 -178°; C2-N4-Si5-C6 -61°; N4-Si5-C6-Si7 -46°; Si5-C6-Si7-C8 71° | 0.0
- 2: C1-C2-N4-Si5 177°; C2-N4-Si5-C6 78°; N4-Si5-C6-Si7 -68°; Si5-C6-Si7-C8 77° | 2.3
- 3: C1-C2-N4-Si5 178°; C2-N4-Si5-C6 -64°; N4-Si5-C6-Si7 165°; Si5-C6-Si7-C8 -73° | 2.4
- 4: C1-C2-N4-Si5 -178°; C2-N4-Si5-C6 -64°; N4-Si5-C6-Si7 -179°; Si5-C6-Si7-C8 -178° | 2.9
- 5: C1-C2-N4-Si5 179°; C2-N4-Si5-C6 180°; N4-Si5-C6-Si7 179°; Si5-C6-Si7-C8 59° | 8.0

CC(=O)N[SiH2]Cc1ccccc1:

- 1: C1-C2-N4-Si5 -173°; C2-N4-Si5-C6 58°; N4-Si5-C6-C7 44°; Si5-C6-C7-C8 -94° | 0.0
- 2: C1-C2-N4-Si5 172°; C2-N4-Si5-C6 -57°; N4-Si5-C6-C7 -42°; Si5-C6-C7-C8 95° | 0.0
- 3: C1-C2-N4-Si5 177°; C2-N4-Si5-C6 65°; N4-Si5-C6-C7 -179°; Si5-C6-C7-C8 87° | 5.5
- 4: C1-C2-N4-Si5 -176°; C2-N4-Si5-C6 -179°; N4-Si5-C6-C7 -47°; Si5-C6-C7-C8 99° | 7.3
- 5: C1-C2-N4-Si5 176°; C2-N4-Si5-C6 178°; N4-Si5-C6-C7 45°; Si5-C6-C7-C8 79° | 8.2

CC(=O)N[SiH2]Cc1ccco1:

- 1: C1-C2-N4-Si5 169°; C2-N4-Si5-C6 -55°; N4-Si5-C6-C7 -36°; Si5-C6-C7-C8 107° | 0.0
- 2: C1-C2-N4-Si5 170°; C2-N4-Si5-C6 -55°; N4-Si5-C6-C7 -37°; Si5-C6-C7-C8 104° | 0.0
- 3: C1-C2-N4-Si5 177°; C2-N4-Si5-C6 179°; N4-Si5-C6-C7 53°; Si5-C6-C7-C8 104° | 3.8
- 4: C1-C2-N4-Si5 176°; C2-N4-Si5-C6 179°; N4-Si5-C6-C7 51°; Si5-C6-C7-C8 104° | 4.4
- 5: C1-C2-N4-Si5 -180°; C2-N4-Si5-C6 62°; N4-Si5-C6-C7 175°; Si5-C6-C7-C8 104° | 5.3

CC(=O)N[SiH2]Cc1ccncc1:

- 1: C1-C2-N4-Si5 -173°; C2-N4-Si5-C6 58°; N4-Si5-C6-C7 41°; Si5-C6-C7-C8 -95° | 0.0
- 2: C1-C2-N4-Si5 -178°; C2-N4-Si5-C6 -63°; N4-Si5-C6-C7 -174°; Si5-C6-C7-C8 -84° | 7.0
- 3: C1-C2-N4-Si5 177°; C2-N4-Si5-C6 64°; N4-Si5-C6-C7 -139°; Si5-C6-C7-C8 74° | 8.4
- 4: C1-C2-N4-Si5 177°; C2-N4-Si5-C6 -180°; N4-Si5-C6-C7 47°; Si5-C6-C7-C8 78° | 10.2
- 5: C1-C2-N4-Si5 11°; C2-N4-Si5-C6 85°; N4-Si5-C6-C7 -59°; Si5-C6-C7-C8 87° | 13.5